# Conformers, computed (gas phase, atoms numbered as in the SMILES, hydrogens last, ±0.1 kcal/mol)

## CC(=O)Cc1cccc(CCl)c1

| conformer | shape | energy above the lowest (kcal/mol) |
| --- | --- | --- |
| 1 | C1-C2-C4-C5 75°; C2-C4-C5-C6 72°; C8-C9-C10-Cl11 -101° | 0.00 |
| 2 | C1-C2-C4-C5 -76°; C2-C4-C5-C6 -67°; C8-C9-C10-Cl11 90° | 0.00 |
| 3 | C1-C2-C4-C5 -78°; C2-C4-C5-C6 112°; C8-C9-C10-Cl11 84° | 0.11 |
| 4 | C1-C2-C4-C5 -177°; C2-C4-C5-C6 99°; C8-C9-C10-Cl11 95° | 0.95 |
| 5 | C1-C2-C4-C5 -159°; C2-C4-C5-C6 -65°; C8-C9-C10-Cl11 98° | 1.22 |

## CS(=O)(=O)c1cc(Br)cc(NC[C@H]2CC[C@H](C)CC2)c1

| conformer | shape | energy above the lowest (kcal/mol) |
| --- | --- | --- |
| 1 | C1-S2-C5-C6 -86°; C9-C10-N11-C12 -20°; C10-N11-C12-C13 -65°; N11-C12-C13-C14 176°; C12 on C13 equatorial; C17 on C16 equatorial | 0.00 |
| 2 | C1-S2-C5-C6 -88°; C9-C10-N11-C12 -18°; C10-N11-C12-C13 -178°; N11-C12-C13-C14 172°; C12 on C13 equatorial; C17 on C16 equatorial | 0.54 |
| 3 | C1-S2-C5-C6 89°; C9-C10-N11-C12 166°; C10-N11-C12-C13 -177°; N11-C12-C13-C14 172°; C12 on C13 equatorial; C17 on C16 equatorial | 0.56 |
| 4 | C1-S2-C5-C6 86°; C9-C10-N11-C12 170°; C10-N11-C12-C13 103°; N11-C12-C13-C14 174°; C12 on C13 equatorial; C17 on C16 equatorial | 1.04 |
| 5 | C1-S2-C5-C6 82°; C9-C10-N11-C12 -12°; C10-N11-C12-C13 -179°; N11-C12-C13-C14 -61°; C12 on C13 equatorial; C17 on C16 equatorial | 1.39 |

## CO[C@@H](CO)[C@@H]1[C@@H](N)N[C@@]2(C)O[C@](OC)([N+](=O)[O-])N[C@]12S

| conformer | shape | energy above the lowest (kcal/mol) |
| --- | --- | --- |
| 1 | C1-O2-C3-C4 89°; O2-C3-C4-O5 -158°; C3-C4-O5-H28 79°; O2-C3-C6-C7 -163°; C6-C7-N8-H31 70° | 0.00 |
| 2 | C1-O2-C3-C4 75°; O2-C3-C4-O5 179°; C3-C4-O5-H28 -67°; O2-C3-C6-C7 157°; C6-C7-N8-H31 -175°; hydrogen bond O5-H···N8 2.13 Å; hydrogen bond N19-H···O2 2.24 Å; hydrogen bond N19-H···O18 2.09 Å | 0.37 |
| 3 | C1-O2-C3-C4 74°; O2-C3-C4-O5 52°; C3-C4-O5-H28 -42°; O2-C3-C6-C7 154°; C6-C7-N8-H31 -178°; hydrogen bond O5-H···O2 2.26 Å; hydrogen bond N19-H···O2 2.19 Å; hydrogen bond N19-H···O18 2.08 Å | 2.43 |
| 4 | C1-O2-C3-C4 75°; O2-C3-C4-O5 58°; C3-C4-O5-H28 -40°; O2-C3-C6-C7 71°; C6-C7-N8-H31 -171° | 3.71 |
| 5 | C1-O2-C3-C4 71°; O2-C3-C4-O5 -81°; C3-C4-O5-H28 -178°; O2-C3-C6-C7 158°; C6-C7-N8-H31 -179°; hydrogen bond N19-H···O2 2.22 Å; hydrogen bond N19-H···O18 2.12 Å | 5.04 |

## CO[C@@H](CO)[C@@H]1[C@H](N)N[C@@]2(C)O[C@@](OC)([N+](=O)[O-])N[C@@]12S

| conformer | shape | energy above the lowest (kcal/mol) |
| --- | --- | --- |
| 1 | C1-O2-C3-C4 86°; O2-C3-C4-O5 61°; C3-C4-O5-H28 -51°; O2-C3-C6-C7 178°; C6-C7-N8-H31 -69° | 0.00 |
| 2 | C1-O2-C3-C4 87°; O2-C3-C4-O5 61°; C3-C4-O5-H28 -47°; O2-C3-C6-C7 177°; C6-C7-N8-H31 -157°; hydrogen bond N19-H···O2 2.28 Å; hydrogen bond N19-H···O17 2.15 Å | 1.96 |
| 3 | C1-O2-C3-C4 85°; O2-C3-C4-O5 61°; C3-C4-O5-H28 -50°; O2-C3-C6-C7 -177°; C6-C7-N8-H31 74° | 2.63 |
| 4 | C1-O2-C3-C4 89°; O2-C3-C4-O5 -168°; C3-C4-O5-H28 -178°; O2-C3-C6-C7 177°; C6-C7-N8-H31 -167°; hydrogen bond N8-H···O5 2.21 Å; hydrogen bond N19-H···O2 2.27 Å | 3.12 |
| 5 | C1-O2-C3-C4 89°; O2-C3-C4-O5 -73°; C3-C4-O5-H28 171°; O2-C3-C6-C7 174°; C6-C7-N8-H31 78° | 3.45 |

## CC(=O)OC[C@@H](N)CC(C)(C)C

| conformer | shape | energy above the lowest (kcal/mol) |
| --- | --- | --- |
| 1 | C1-C2-O4-C5 179°; C2-O4-C5-C6 85°; O4-C5-C6-N7 56°; C5-C6-N7-H19 68°; C5-C6-C8-C9 173° | 0.00 |
| 2 | C1-C2-O4-C5 180°; C2-O4-C5-C6 -83°; O4-C5-C6-N7 173°; C5-C6-N7-H19 -53°; C5-C6-C8-C9 164° | 0.39 |
| 3 | C1-C2-O4-C5 178°; C2-O4-C5-C6 101°; O4-C5-C6-N7 -63°; C5-C6-N7-H19 -42°; C5-C6-C8-C9 172° | 0.58 |
| 4 | C1-C2-O4-C5 180°; C2-O4-C5-C6 179°; O4-C5-C6-N7 170°; C5-C6-N7-H19 67°; C5-C6-C8-C9 166° | 0.73 |
| 5 | C1-C2-O4-C5 179°; C2-O4-C5-C6 88°; O4-C5-C6-N7 59°; C5-C6-N7-H19 -176°; C5-C6-C8-C9 65° | 0.95 |

## N#Cc1cccc(Oc2nnc(/C=N\OC(=O)O)[nH]2)c1

| conformer | shape | energy above the lowest (kcal/mol) |
| --- | --- | --- |
| 1 | C6-C7-O8-C9 42°; C7-O8-C9-N10 8°; N11-C12-C13-N14 -180°; C13-N14-O15-C16 179°; N14-O15-C16-O17 0° | 0.00 |
| 2 | C6-C7-O8-C9 138°; C7-O8-C9-N10 -7°; N11-C12-C13-N14 -179°; C13-N14-O15-C16 179°; N14-O15-C16-O17 0° | 0.32 |
| 3 | C6-C7-O8-C9 67°; C7-O8-C9-N10 -174°; N11-C12-C13-N14 177°; C13-N14-O15-C16 -178°; N14-O15-C16-O17 179°; hydrogen bond O18-H···N14 1.88 Å | 0.34 |
| 4 | C6-C7-O8-C9 123°; C7-O8-C9-N10 154°; N11-C12-C13-N14 180°; C13-N14-O15-C16 -179°; N14-O15-C16-O17 180°; hydrogen bond O18-H···N14 1.88 Å | 0.42 |
| 5 | C6-C7-O8-C9 44°; C7-O8-C9-N10 9°; N11-C12-C13-N14 -179°; C13-N14-O15-C16 179°; N14-O15-C16-O17 -179° | 0.66 |